# Proton affinities (computed, gas phase, 298.15 K, from a machine-learned potential, ±2 kJ/mol)

## COCOc1c(Cl)nnc(F)c1O

ion formed: atom; proton affinity (kJ/mol)
COCOc1c(Cl)[nH+]nc(F)c1O: N; 920
COCOc1c(Cl)n[nH+]c(F)c1O: N; 904
C[OH+]COc1c(Cl)nnc(F)c1O: O; 779

## CN=C(CC(C)=O)CC(F)F

C[NH+]=C(CC(C)=O)CC(F)F: N; 966